**Vibrations (computed, gas phase, harmonic)**

**COCc1cccc(/C=C/C(=O)OC)c1, C12H14O3**

Frequencies (harmonic, cm-1): 19, 25, 66, 70, 95, 97, 148, 152, 185, 207, 234, 251, 282, 285, 341, 386, 429, 449, 513, 527, 584, 642, 697, 732, 741, 786, 814, 882, 899, 926, 935, 957, 976, 1000, 1014, 1015, 1039, 1055, 1111, 1149, 1181, 1185, 1186, 1186, 1208, 1225, 1226, 1260, 1298, 1323, 1338, 1350, 1360, 1395, 1474, 1478, 1484, 1496, 1497, 1500, 1508, 1517, 1522, 1630, 1655, 1693, 1777, 2995, 3001, 3063, 3066, 3088, 3144, 3147, 3162, 3173, 3179, 3180, 3189, 3204, 3208
Zero-point energy: 149.3 kcal/mol
Entropy at 298.15 K (vibrations below 60 cm^-1 counted as 60): 521.8 J/(mol K)
Rotational constants (GHz): 1.255, 0.225, 0.198

**N=C(Cc1ccc([N+](=O)[O-])cc1)B(O)O, C8H9BN2O4**

Frequencies (harmonic, cm-1): 15, 41, 50, 65, 79, 130, 164, 227, 284, 316, 329, 370, 404, 418, 447, 486, 529, 536, 595, 631, 641, 690, 696, 706, 739, 776, 819, 849, 871, 874, 927, 972, 987, 997, 1026, 1037, 1059, 1070, 1122, 1134, 1175, 1200, 1225, 1310, 1316, 1335, 1346, 1387, 1438, 1449, 1474, 1486, 1534, 1585, 1645, 1654, 1658, 3046, 3105, 3183, 3205, 3234, 3234, 3412, 3759, 3849
Zero-point energy: 112.0 kcal/mol
Entropy at 298.15 K (vibrations below 60 cm^-1 counted as 60): 491.9 J/(mol K)
Rotational constants (GHz): 1.291, 0.284, 0.262

**COC(CS)(CC(C)=O)OC, C7H14O3S**

Frequencies (harmonic, cm-1): 47, 92, 100, 108, 128, 134, 161, 180, 192, 220, 248, 295, 327, 340, 368, 405, 427, 487, 550, 577, 653, 743, 765, 820, 837, 897, 953, 980, 1010, 1081, 1090, 1098, 1149, 1178, 1184, 1186, 1214, 1222, 1243, 1247, 1313, 1326, 1358, 1394, 1458, 1467, 1471, 1476, 1483, 1486, 1507, 1512, 1521, 1525, 1763, 2700, 3027, 3033, 3042, 3078, 3087, 3098, 3106, 3117, 3140, 3144, 3145, 3152, 3166
Zero-point energy: 130.1 kcal/mol
Entropy at 298.15 K (vibrations below 60 cm^-1 counted as 60): 479.9 J/(mol K)
Rotational constants (GHz): 0.947, 0.892, 0.621